# Calculated bond dissociation enthalpy by substituent (isolated molecules, 298.15 K, ±0.6 kcal/mol)

substituent      molecule                  product                           bond dissociation enthalpy (kcal/mol)
2-thienyl        NC(Cc1cccs1)c1ccco1       N[CH]c1ccco1 + [CH2]c1cccs1       56.4
4-aminophenyl    Nc1ccc(CC(N)c2ccco2)cc1   [CH2]c1ccc(N)cc1 + N[CH]c1ccco1   58.3
4-methoxyphenyl  COc1ccc(CC(N)c2ccco2)cc1  [CH2]c1ccc(OC)cc1 + N[CH]c1ccco1  58.9
4-methylphenyl   Cc1ccc(CC(N)c2ccco2)cc1   [CH2]c1ccc(C)cc1 + N[CH]c1ccco1   58.9
cyano            N#CCC(N)c1ccco1           [CH2]C#N + N[CH]c1ccco1           63.5
acetamido        CC(=O)NCC(N)c1ccco1       [CH2]NC(C)=O + N[CH]c1ccco1       65.3
cyclopropyl      NC(CC1CC1)c1ccco1         N[CH]c1ccco1 + [CH2]C1CC1         67.4
allyl            C=CCCC(N)c1ccco1          [CH2]CC=C + N[CH]c1ccco1          70.1
H                CC(N)c1ccco1              [CH3] + N[CH]c1ccco1              70.2
methylsulfonyl   CS(=O)(=O)CC(N)c1ccco1    [CH2]S(C)(=O)=O + N[CH]c1ccco1    73.6

substituent      molecule                      product                                 bond dissociation enthalpy (kcal/mol)
vinyl            C=CCNC(=O)C(N)C1CC1           [CH2]C=C + [NH]C(=O)C(N)C1CC1           83.3
ethynyl          C#CCNC(=O)C(N)C1CC1           C#C[CH2] + [NH]C(=O)C(N)C1CC1           84.8
methoxycarbonyl  COC(=O)CNC(=O)C(N)C1CC1       [CH2]C(=O)OC + [NH]C(=O)C(N)C1CC1       94.1
amino            NCNC(=O)C(N)C1CC1             [CH2]N + [NH]C(=O)C(N)C1CC1             94.8
carbamoyl        NC(=O)CNC(=O)C(N)C1CC1        [CH2]C(N)=O + [NH]C(=O)C(N)C1CC1        97.3
chloro           NC(C(=O)NCCl)C1CC1            [NH]C(=O)C(N)C1CC1 + [CH2]Cl            97.6
ethyl            CCCNC(=O)C(N)C1CC1            [CH2]CC + [NH]C(=O)C(N)C1CC1            98.8
bromo            NC(C(=O)NCBr)C1CC1            [NH]C(=O)C(N)C1CC1 + [CH2]Br            98.9
nitro            NC(C(=O)NC[N+](=O)[O-])C1CC1  [NH]C(=O)C(N)C1CC1 + [CH2][N+](=O)[O-]  99.0
trifluoromethyl  NC(C(=O)NCC(F)(F)F)C1CC1      [NH]C(=O)C(N)C1CC1 + [CH2]C(F)(F)F      99.9
hydroxy          NC(C(=O)NCO)C1CC1             [NH]C(=O)C(N)C1CC1 + [CH2]O             100.5
hydroxymethyl    NC(C(=O)NCCO)C1CC1            [NH]C(=O)C(N)C1CC1 + [CH2]CO            101.1

substituent      molecule         product                   bond dissociation enthalpy (kcal/mol)
carbamoyl        NC(=O)CSCBr      NC(=O)C[S] + [CH2]Br      72.3
acetoxy          CC(=O)OCSCBr     CC(=O)OC[S] + [CH2]Br     72.7
ethyl            CCCSCBr          CCC[S] + [CH2]Br          72.9
methyl           CCSCBr           CC[S] + [CH2]Br           73.0
amino            NCSCBr           NC[S] + [CH2]Br           73.1
trifluoromethyl  FC(F)(F)CSCBr    FC(F)(F)C[S] + [CH2]Br    73.5
formyl           O=CCSCBr         O=CC[S] + [CH2]Br         73.7
mercapto         SCSCBr           [S]CS + [CH2]Br           73.9
carboxy          O=C(O)CSCBr      O=C(O)C[S] + [CH2]Br      74.4
ethynyl          C#CCSCBr         C#CC[S] + [CH2]Br         74.8
vinyl            C=CCSCBr         C=CC[S] + [CH2]Br         75.2
methylsulfonyl   CS(=O)(=O)CSCBr  CS(=O)(=O)C[S] + [CH2]Br  75.3